# Bond lengths and angles (calculated, gas phase, atoms numbered as in the SMILES, hydrogens last)

## N#Cc1ccc([C@@H](C#N)CB(O)O)cc1

bond     length (Å)
N1#C2    1.158
C2-C3    1.435
C3:C4    1.397
C4:C5    1.385
C5:C6    1.395
C6-C7    1.516
C7-C8    1.466
C8#N9    1.157
C7-C10   1.547
C10-B11  1.588
B11-O12  1.358
B11-O13  1.362
C6:C14   1.392
C14:C15  1.389
C15:C3   1.394

angle       value (degrees)
N1-C2-C3    179.9
C2-C3-C4    119.9
C2-C3-C15   120.0
C4-C3-C15   120.1
C3-C4-C5    119.6
C4-C5-C6    120.7
C5-C6-C7    118.2
C5-C6-C14   119.4
C7-C6-C14   122.3
C6-C7-C8    111.7
C6-C7-C10   111.2
C8-C7-C10   109.4
C7-C8-N9    175.2
C7-C10-B11  115.2

## N#Cc1ccc([C@@H](C#N)CCO)cc1

bond     length (Å)
N1#C2    1.158
C2-C3    1.434
C3:C4    1.396
C4:C5    1.385
C5:C6    1.395
C6-C7    1.513
C7-C8    1.466
C8#N9    1.156
C7-C10   1.540
C10-C11  1.512
C11-O12  1.422
C6:C13   1.392
C13:C14  1.388
C14:C3   1.394

angle       value (degrees)
N1-C2-C3    179.9
C2-C3-C4    119.8
C2-C3-C14   120.0
C4-C3-C14   120.2
C3-C4-C5    119.6
C4-C5-C6    120.7
C5-C6-C7    118.5
C5-C6-C13   119.4
C7-C6-C13   122.0
C6-C7-C8    111.8
C6-C7-C10   111.0
C8-C7-C10   109.7
C7-C8-N9    177.6
C7-C10-C11  112.5

## N#Cc1ccc([C@@H](C#N)Cc2cccs2)cc1

bond     length (Å)
N1#C2    1.158
C2-C3    1.435
C3:C4    1.396
C4:C5    1.386
C5:C6    1.394
C6-C7    1.512
C7-C8    1.465
C8#N9    1.156
C7-C10   1.554
C10-C11  1.495
C11:C12  1.369
C12:C13  1.422
C13:C14  1.366
C14:S15  1.710
C6:C16   1.393
C16:C17  1.387
C17:C3   1.395
S15:C11  1.719

angle       value (degrees)
N1-C2-C3    179.7
C2-C3-C4    119.8
C2-C3-C17   120.0
C4-C3-C17   120.2
C3-C4-C5    119.5
C4-C5-C6    120.6
C5-C6-C7    118.7
C5-C6-C16   119.5
C7-C6-C16   121.6
C6-C7-C8    112.0
C6-C7-C10   111.3
C8-C7-C10   109.7
C7-C8-N9    178.2
C7-C10-C11  113.1

## C#C[C@@H](CBr)C(=O)NCC(N)=O

bond     length (Å)
C1#C2    1.205
C2-C3    1.460
C3-C4    1.523
C4-Br5   1.945
C3-C6    1.536
C6=O7    1.217
C6-N8    1.348
N8-C9    1.443
C9-C10   1.524
C10-N11  1.352
C10=O12  1.215

angle        value (degrees)
C1-C2-C3     179.1
C2-C3-C4     112.8
C2-C3-C6     115.0
C4-C3-C6     108.6
C3-C4-Br5    111.5
C3-C6-O7     119.3
C3-C6-N8     116.5
O7-C6-N8     124.2
C6-N8-C9     121.9
N8-C9-C10    116.0
C9-C10-N11   116.6
C9-C10-O12   119.6
N11-C10-O12  123.9

## C#C[C@@H](CC(=O)O)C(=O)NC

bond     length (Å)
C1#C2    1.205
C2-C3    1.461
C3-C4    1.527
C4-C5    1.503
C5=O6    1.203
C5-O7    1.347
C3-C8    1.536
C8=O9    1.219
C8-N10   1.344
N10-C11  1.447

angle       value (degrees)
C1-C2-C3    179.7
C2-C3-C4    112.5
C2-C3-C8    114.8
C4-C3-C8    109.2
C3-C4-C5    112.3
C4-C5-O6    125.7
C4-C5-O7    111.4
O6-C5-O7    122.9
C3-C8-O9    119.2
C3-C8-N10   116.9
O9-C8-N10   123.8
C8-N10-C11  119.9

## C#C[C@@H](CCO)C(=O)NCC(C)=O

bond     length (Å)
C1#C2    1.206
C2-C3    1.461
C3-C4    1.545
C4-C5    1.521
C5-O6    1.411
C3-C7    1.531
C7=O8    1.227
C7-N9    1.340
N9-C10   1.435
C10-C11  1.513
C11-C12  1.502
C11=O13  1.211

angle        value (degrees)
C1-C2-C3     178.9
C2-C3-C4     112.6
C2-C3-C7     112.4
C4-C3-C7     110.5
C3-C4-C5     112.6
C4-C5-O6     113.8
C3-C7-O8     121.0
C3-C7-N9     117.0
O8-C7-N9     122.0
C7-N9-C10    120.9
N9-C10-C11   109.8
C10-C11-C12  116.1
C10-C11-O13  120.9
C12-C11-O13  123.0